# Bond lengths and angles of Nc1cnsn1 (computed, isolated molecules, atoms numbered as in the SMILES, hydrogens last)

bond: length (Å)
N1-C2: 1.380
C2:C3: 1.430
C3:N4: 1.316
N4:S5: 1.629
S5:N6: 1.635
N6:C2: 1.317
N1-H7: 1.006
N1-H8: 1.005
C3-H9: 1.080

angle: value (degrees)
N1-C2-C3: 124.7
N1-C2-N6: 121.8
C3-C2-N6: 113.4
C2-C3-N4: 113.6
C3-N4-S5: 107.1
N4-S5-N6: 98.9
S5-N6-C2: 107.0